Conformers (calculated, isolated molecules, atoms numbered as in the SMILES, hydrogens last, from a machine-learned potential, ±0.4 kJ/mol)

**C[C@@H]1S[C@H]2S[C@@H](C(F)(F)F)[C@@H](C(=O)c3nnno3)[C@@H]21**

| conformer | shape | relative energy (kJ/mol) |
| --- | --- | --- |
| 1 | S5-C6-C7-F8 -54°; C6-C11-C12-O13 110°; C11-C12-C14-N15 -5° | 0.00 |
| 2 | S5-C6-C7-F8 68°; C6-C11-C12-O13 111°; C11-C12-C14-N15 -180° | 11.05 |
| 3 | S5-C6-C7-F8 67°; C6-C11-C12-O13 -90°; C11-C12-C14-N15 30° | 11.15 |

**C[C@@H]1SC[C@@H](C#N)[C@@](C)([N+](=O)[O-])[C@@H]1C#CN1CCC(C(F)F)CC1**

| conformer | shape | relative energy (kJ/mol) |
| --- | --- | --- |
| 1 | C5-C8-N10-O11 -18°; C18-C19-C20-F21 64°; C1 on C2 equatorial; C6 on C5 equatorial; C9 on C8 equatorial; N10 on C8 axial; C14 on C13 axial | 0.00 |
| 2 | C5-C8-N10-O11 165°; C18-C19-C20-F21 64°; C1 on C2 equatorial; C6 on C5 equatorial; C9 on C8 equatorial; N10 on C8 axial; C14 on C13 axial | 0.17 |
| 3 | C5-C8-N10-O11 166°; C18-C19-C20-F21 -173°; C1 on C2 equatorial; C6 on C5 equatorial; C9 on C8 equatorial; N10 on C8 axial; C14 on C13 axial | 20.66 |
| 4 | C5-C8-N10-O11 114°; C18-C19-C20-F21 -178°; C1 on C2 axial; C6 on C5 axial; C9 on C8 axial; N10 on C8 equatorial; C14 on C13 equatorial | 22.36 |
| 5 | C5-C8-N10-O11 166°; C18-C19-C20-F21 -174°; C1 on C2 equatorial; C6 on C5 equatorial; C9 on C8 equatorial; N10 on C8 axial; C14 on C13 axial | 25.49 |

**C[C@@H]1SC[C@@H](C#N)[C@@](C)([N+](=O)[O-])[C@H]1C#CN1CCC(C(F)F)CC1**

| conformer | shape | relative energy (kJ/mol) |
| --- | --- | --- |
| 1 | C5-C8-N10-O11 59°; C18-C19-C20-F21 -177°; C1 on C2 equatorial; C6 on C5 equatorial; C9 on C8 equatorial; N10 on C8 axial; C14 on C13 equatorial | 0.00 |
| 2 | C5-C8-N10-O11 58°; C18-C19-C20-F21 -177°; C1 on C2 equatorial; C6 on C5 equatorial; C9 on C8 equatorial; N10 on C8 axial; C14 on C13 equatorial | 0.27 |
| 3 | C5-C8-N10-O11 167°; C18-C19-C20-F21 178°; C1 on C2 axial; C6 on C5 axial; C9 on C8 axial; N10 on C8 equatorial; C14 on C13 axial | 16.86 |
| 4 | C5-C8-N10-O11 -16°; C18-C19-C20-F21 59°; C1 on C2 axial; C6 on C5 axial; C9 on C8 axial; N10 on C8 equatorial; C14 on C13 axial | 17.98 |
| 5 | C5-C8-N10-O11 -124°; C18-C19-C20-F21 -55°; C1 on C2 equatorial; C6 on C5 equatorial; C9 on C8 equatorial; N10 on C8 axial; C14 on C13 equatorial | 26.51 |

**C[C@@H]1SC[C@@H](C#N)[C@](C)([N+](=O)[O-])[C@H]1C#CN1CCC(C(F)F)CC1**

| conformer | shape | relative energy (kJ/mol) |
| --- | --- | --- |
| 1 | C5-C8-N10-O11 129°; C18-C19-C20-F21 176°; C1 on C2 equatorial; C6 on C5 equatorial; C9 on C8 axial; N10 on C8 equatorial; C14 on C13 equatorial | 0.00 |
| 2 | C5-C8-N10-O11 -161°; C18-C19-C20-F21 -60° | 5.97 |
| 3 | C5-C8-N10-O11 129°; C18-C19-C20-F21 -61°; C1 on C2 equatorial; C6 on C5 equatorial; C9 on C8 axial; N10 on C8 equatorial; C14 on C13 equatorial | 11.73 |
| 4 | C5-C8-N10-O11 -53°; C18-C19-C20-F21 -61°; C1 on C2 equatorial; C6 on C5 equatorial; C9 on C8 axial; N10 on C8 equatorial; C14 on C13 equatorial | 11.74 |
| 5 | C5-C8-N10-O11 128°; C18-C19-C20-F21 62°; C1 on C2 equatorial; C6 on C5 equatorial; C9 on C8 axial; N10 on C8 equatorial; C14 on C13 equatorial | 16.06 |

**C[C@@](c1nnsn1)([C@H]1CS[C@@H](C)SC1)[Si](C)(C)C**

| conformer | shape | relative energy (kJ/mol) |
| --- | --- | --- |
| 1 | C1-C2-C3-N4 175°; C1-C2-C8-C9 -63°; C1-C2-Si15-C16 83°; C2 on C8 equatorial; C12 on C11 axial | 0.00 |
| 2 | C1-C2-C3-N4 174°; C1-C2-C8-C9 -69°; C1-C2-Si15-C16 -154° | 6.68 |
| 3 | C1-C2-C3-N4 -36°; C1-C2-C8-C9 168°; C1-C2-Si15-C16 156°; C2 on C8 equatorial; C12 on C11 axial | 6.91 |
| 4 | C1-C2-C3-N4 -155°; C1-C2-C8-C9 -169°; C1-C2-Si15-C16 -166° | 7.60 |
| 5 | C1-C2-C3-N4 -15°; C1-C2-C8-C9 -68°; C1-C2-Si15-C16 -34° | 10.45 |

**C[C@@H]1SC[C@@H](CNc2ccccc2)[C@H]2C[C@H](N(C)c3ccon3)[C@H]21**

| conformer | shape | relative energy (kJ/mol) |
| --- | --- | --- |
| 1 | C4-C5-C6-N7 179°; C5-C6-N7-C8 58°; C6-N7-C8-C9 -151°; C15-C16-N17-C18 65°; C16-N17-C19-C20 176° | 0.00 |
| 2 | C4-C5-C6-N7 -62°; C5-C6-N7-C8 -177°; C6-N7-C8-C9 165°; C15-C16-N17-C18 62°; C16-N17-C19-C20 176° | 0.13 |
| 3 | C4-C5-C6-N7 177°; C5-C6-N7-C8 57°; C6-N7-C8-C9 31°; C15-C16-N17-C18 -49°; C16-N17-C19-C20 -39° | 1.33 |
| 4 | C4-C5-C6-N7 -61°; C5-C6-N7-C8 -89°; C6-N7-C8-C9 -165°; C15-C16-N17-C18 63°; C16-N17-C19-C20 178° | 1.51 |
| 5 | C4-C5-C6-N7 61°; C5-C6-N7-C8 179°; C6-N7-C8-C9 164°; C15-C16-N17-C18 61°; C16-N17-C19-C20 178° | 5.78 |